Computed conformers of COC(Cc1ccccc1)(CC1CCC1)OC (gas phase, atoms numbered as in the SMILES, hydrogens last, machine-learned potential, ±0.004 eV)

{"conformer": "1", "shape": "C1-O2-C3-C4 56°; O2-C3-C4-C5 167°; C3-C4-C5-C6 64°; O2-C3-C11-C12 -64°; C3-C11-C12-C13 177°", "relative_energy_ev": 0.000}
{"conformer": "2", "shape": "C1-O2-C3-C4 56°; O2-C3-C4-C5 69°; C3-C4-C5-C6 -51°; O2-C3-C11-C12 -177°; C3-C11-C12-C13 -68°", "relative_energy_ev": 0.013}
{"conformer": "3", "shape": "C1-O2-C3-C4 -179°; O2-C3-C4-C5 -71°; C3-C4-C5-C6 56°; O2-C3-C11-C12 -173°; C3-C11-C12-C13 -80°", "relative_energy_ev": 0.048}
{"conformer": "4", "shape": "C1-O2-C3-C4 178°; O2-C3-C4-C5 -176°; C3-C4-C5-C6 127°; O2-C3-C11-C12 -96°; C3-C11-C12-C13 -77°", "relative_energy_ev": 0.100}
{"conformer": "5", "shape": "C1-O2-C3-C4 177°; O2-C3-C4-C5 -74°; C3-C4-C5-C6 -108°; O2-C3-C11-C12 -94°; C3-C11-C12-C13 178°", "relative_energy_ev": 0.137}